Geometry and vibrations, calculated (isolated molecules, Å, at the energy minimum)

**CC(=O)[C@@H]1C[C@@H](Cl)OC1=O, C6H7ClO3**

17
CC(=O)[C@@H]1C[C@@H](Cl)OC1=O
H 0.4282 -1.3337 -3.1625
C -1.3299 -0.0568 0.3228
H 1.1987 -0.8222 1.4163
C -0.2538 0.5214 2.2457
C 0.0671 -0.5412 -2.5156
C 0.6137 -0.7235 -1.1322
O 1.4081 -1.5851 -0.8383
Cl -0.3936 2.2920 2.4919
O -1.4480 0.0346 1.6811
C 0.8469 0.1958 1.2522
H -0.1436 0.0861 3.2304
O -2.2498 -0.3571 -0.3720
C 0.1105 0.2563 -0.0724
H -1.0217 -0.5375 -2.4766
H 0.0989 1.2626 -0.4975
H 0.3839 0.4282 -2.9032
H 1.6844 0.8802 1.3297

Frequencies (harmonic, cm-1): 56, 60, 98, 140, 176, 223, 317, 371, 404, 473, 544, 581, 604, 680, 713, 781, 803, 930, 958, 972, 1000, 1057, 1078, 1112, 1156, 1185, 1210, 1256, 1300, 1308, 1360, 1376, 1402, 1475, 1486, 1497, 1782, 1859, 3045, 3066, 3085, 3120, 3163, 3171, 3171
Zero-point energy: 79.5 kcal/mol
Entropy at 298.15 K (vibrations below 60 cm^-1 counted as 60): 411.6 J/(mol K)
Rotational constants (GHz): 2.147, 0.744, 0.650

**CC(=O)[C@@H]1C[C@H](Cl)OC1=O, C6H7ClO3**

17
CC(=O)[C@@H]1C[C@H](Cl)OC1=O
O 0.2197 -1.1563 1.7273
H -0.1830 1.7080 0.5297
C -0.6565 -0.2252 1.2409
H -2.0617 0.4466 -2.4973
H 2.1208 0.3992 -0.4214
H 1.9693 0.9921 1.2489
C -0.3870 0.5139 -1.1970
C 1.5347 0.3436 0.4899
Cl 1.4783 -2.2877 -0.2647
H -2.1252 -0.7043 -1.1420
C 1.4515 -1.0711 1.0471
H 2.2377 -1.3478 1.7374
O 0.4235 0.5987 -2.0866
C 0.0712 0.6810 0.2634
O -1.7930 -0.1818 1.5963
H -2.4481 0.9832 -0.8301
C -1.8523 0.3081 -1.4419

Frequencies (harmonic, cm-1): 22, 75, 91, 148, 186, 250, 339, 378, 392, 447, 527, 580, 650, 678, 704, 788, 803, 888, 959, 980, 999, 1052, 1069, 1100, 1163, 1202, 1207, 1241, 1294, 1313, 1341, 1374, 1405, 1464, 1481, 1488, 1783, 1861, 3052, 3076, 3086, 3124, 3162, 3168, 3172
Zero-point energy: 79.4 kcal/mol
Entropy at 298.15 K (vibrations below 60 cm^-1 counted as 60): 407.6 J/(mol K)
Rotational constants (GHz): 1.457, 1.111, 0.828